# Torsional profiles (computed, gas phase, the rest relaxed at each angle, atoms numbered as in the SMILES, hydrogens last, ±0.004 eV)

## C[C@@H](O)C(F)(F)F

C1-C2-C4-F5 angle (degrees)	relative energy (eV)
-150	0.076
-120	0.213
-90	0.126
-60	0.000
-30	0.072
0	0.210
30	0.134
60	0.002
90	0.069
120	0.211
150	0.129
180	0.000

## C=C(C)C(C)=O

C1-C2-C4-C5 angle (degrees)	relative energy (eV)
-150	0.113
-120	0.196
-90	0.243
-60	0.152
-30	0.049
0	0.000
30	0.049
60	0.152
90	0.243
120	0.196
150	0.113
180	0.096

## C=C(C)OC(F)(F)F

C1-C2-O4-C5 angle (degrees)	relative energy (eV)
-150	0.054
-120	0.054
-90	0.045
-60	0.049
-30	0.025
0	0.000
30	0.025
60	0.049
90	0.045
120	0.054
150	0.054
180	0.086

## CC(=O)/C=C/c1ccco1

C1-C2-C4-C5 angle (degrees)	relative energy (eV)
-150	0.046
-120	0.177
-90	0.295
-60	0.191
-30	0.066
0	0.011
30	0.066
60	0.191
90	0.295
120	0.177
150	0.046
180	0.000

## CC(C)(C)c1ccc(C2CC2)[nH]1

C7-C8-C9-C10 angle (degrees)	relative energy (eV)
-150	0.038
-120	0.007
-90	0.003
-60	0.015
-30	0.000
0	0.020
30	0.000
60	0.015
90	0.003
120	0.007
150	0.038
180	0.058